# Calculated bonds broken and formed (isolated molecules, 298.15 K, bond dissociation enthalpies in kJ/mol, machine-learned potential, ±1.7 kJ/mol)

N#CC=S + hydrogen sulfide, S -> S=CS + hydrogen cyanide, C#N
Broken: C-C in N#CC=S 455, S-H in hydrogen sulfide, S 380
Formed: C-S in S=CS 316, C-H in hydrogen cyanide, C#N 528
ΔH = 835 - 844 = -9 kJ/mol